## Enthalpies of homolysis of CSc1cccc(NCCc2ccccc2)c1, calculated (isolated molecules, 298.15 K, machine-learned potential, ±0.6 kcal/mol)

bond,radicals formed,enthalpy of homolysis (kcal/mol)
C-S,methyl radical ([CH3]) + [S]c1cccc(NCCc2ccccc2)c1,66.8
C-S,C[S] + [c]1cccc(NCCc2ccccc2)c1,86.4
C-N,CSc1c[c]ccc1 + [NH]CCc1ccccc1,102.1
C-N,CSc1cccc([NH])c1 + [CH2]Cc1ccccc1,75.2
C-C,[CH2]Nc1cccc(SC)c1 + benzyl radical ([CH2]c1ccccc1),70.5
C-C,[CH2]CNc1cccc(SC)c1 + phenyl radical ([c]1ccccc1),104.6
C-H,[CH2]Sc1cccc(NCCc2ccccc2)c1 + hydrogen atom ([H]),93.8
C-H,CSc1[c]ccc(NCCc2ccccc2)c1 + hydrogen atom ([H]),113.2
C-H,CSc1c[c]cc(NCCc2ccccc2)c1 + hydrogen atom ([H]),112.1
C-H,CSc1cc[c]c(NCCc2ccccc2)c1 + hydrogen atom ([H]),113.1
N-H,CSc1cccc([N]CCc2ccccc2)c1 + hydrogen atom ([H]),87.7
C-H,CSc1cccc(N[CH]Cc2ccccc2)c1 + hydrogen atom ([H]),91.7
C-H,CSc1cccc(NC[CH]c2ccccc2)c1 + hydrogen atom ([H]),90.3
C-H,CSc1cccc(NCCc2[c]cccc2)c1 + hydrogen atom ([H]),112.4
C-H,CSc1cccc(NCCc2c[c]ccc2)c1 + hydrogen atom ([H]),112.5
C-H,CSc1cccc(NCCc2cc[c]cc2)c1 + hydrogen atom ([H]),112.9
C-H,CSc1[c]c(NCCc2ccccc2)ccc1 + hydrogen atom ([H]),112.7